A molecule relaxed and distorted: calculated positions (Å); atoms in the order of the SMILES, hydrogens last

C#C[C@@H](C=C)N/C=C\[SiH3]

3.149 eV higher:
atom x y z
C1 -2.264 1.902 0.118
C2 -1.610 0.777 0.686
C3 -0.807 -0.278 0.980
C4 -1.517 -1.635 0.913
C5 -2.773 -1.816 0.418
N6 0.529 -0.398 0.391
C7 1.419 0.507 0.621
C8 2.432 0.955 -0.096
Si9 2.619 0.488 -2.000
H10 -2.929 2.595 -0.051
H11 -0.472 -0.215 2.124
H12 -1.003 -2.522 1.193
H13 -3.134 -2.775 0.343
H14 -3.231 -0.949 0.148
H15 0.373 -0.681 -0.543
H16 1.463 0.971 1.592
H17 3.101 1.748 0.174
H18 1.272 -0.044 -2.421
H19 2.982 1.726 -2.712
H20 3.732 -0.534 -2.146

Relaxed:
atom x y z
C1 -2.230 1.781 0.219
C2 -1.610 0.832 0.627
C3 -0.799 -0.306 1.086
C4 -1.507 -1.630 0.956
C5 -2.729 -1.801 0.459
N6 0.483 -0.394 0.395
C7 1.423 0.589 0.649
C8 2.379 1.024 -0.193
Si9 2.593 0.503 -1.947
H10 -2.777 2.620 -0.136
H11 -0.567 -0.150 2.143
H12 -0.922 -2.475 1.296
H13 -3.164 -2.787 0.396
H14 -3.316 -0.963 0.110
H15 0.378 -0.627 -0.583
H16 1.361 0.979 1.660
H17 3.071 1.746 0.224
H18 1.327 -0.063 -2.466
H19 2.969 1.657 -2.785
H20 3.636 -0.533 -2.109